Calculated acidities (isolated molecules, 298.15 K, ±2 kJ/mol)

**CC(C)CNC(=O)CN**

ion formed          atom  deprotonation enthalpy (kJ/mol)
CC(C)C[N-]C(=O)CN   N     1494.9
CC(C)CNC(=O)[CH-]N  C     1576.7
CC(C)CNC(=O)C[NH-]  N     1584.3

**CC(C)CNC(=O)CO**

ion formed          atom  deprotonation enthalpy (kJ/mol)
CC(C)C[N-]C(=O)CO   N     1465.9
CC(C)CNC(=O)C[O-]   O     1504.0
CC(C)CNC(=O)[CH-]O  C     1566.9